Bond dissociation enthalpy by substituent, calculated (isolated molecules, 298.15 K, ±2 kJ/mol)

substituent     molecule                    product                              bond dissociation enthalpy (kJ/mol)
formyl          C=CC1CC(=O)N(C=O)C1         C=CC1[CH]C(=O)N(C=O)C1 + [H]         394.8
hydroxy         C=CC1CC(=O)N(O)C1           C=CC1[CH]C(=O)N(O)C1 + [H]           397.3
carboxy         C=CC1CC(=O)N(C(=O)O)C1      C=CC1[CH]C(=O)N(C(=O)O)C1 + [H]      397.6
phenyl          C=CC1CC(=O)N(c2ccccc2)C1    C=CC1[CH]C(=O)N(c2ccccc2)C1 + [H]    398.1
fluoro          C=CC1CC(=O)N(F)C1           C=CC1[CH]C(=O)N(F)C1 + [H]           398.3
ethynyl         C#CN1CC(C=C)CC1=O           C#CN1CC(C=C)[CH]C1=O + [H]           398.9
amino           C=CC1CC(=O)N(N)C1           C=CC1[CH]C(=O)N(N)C1 + [H]           399.6
cyano           C=CC1CC(=O)N(C#N)C1         C=CC1[CH]C(=O)N(C#N)C1 + [H]         399.6
methylsulfonyl  C=CC1CC(=O)N(S(C)(=O)=O)C1  C=CC1[CH]C(=O)N(S(C)(=O)=O)C1 + [H]  399.9
aminomethyl     C=CC1CC(=O)N(CN)C1          C=CC1[CH]C(=O)N(CN)C1 + [H]          400.1
chloro          C=CC1CC(=O)N(Cl)C1          C=CC1[CH]C(=O)N(Cl)C1 + [H]          400.3
mercapto        C=CC1CC(=O)N(S)C1           C=CC1[CH]C(=O)N(S)C1 + [H]           400.4
cyclopropyl     C=CC1CC(=O)N(C2CC2)C1       C=CC1[CH]C(=O)N(C2CC2)C1 + [H]       400.5
acetoxy         C=CC1CC(=O)N(OC(C)=O)C1     C=CC1[CH]C(=O)N(OC(C)=O)C1 + [H]     400.6
methyl          C=CC1CC(=O)N(C)C1           C=CC1[CH]C(=O)N(C)C1 + [H]           401.0
hydroxymethyl   C=CC1CC(=O)N(CO)C1          C=CC1[CH]C(=O)N(CO)C1 + [H]          401.1
methylthio      C=CC1CC(=O)N(SC)C1          C=CC1[CH]C(=O)N(SC)C1 + [H]          401.2
isopropyl       C=CC1CC(=O)N(C(C)C)C1       C=CC1[CH]C(=O)N(C(C)C)C1 + [H]       401.8
H               C=CC1CNC(=O)C1              C=CC1[CH]C(=O)NC1 + [H]              402.4
methoxy         C=CC1CC(=O)N(OC)C1          C=CC1[CH]C(=O)N(OC)C1 + [H]          403.5